Proton affinities, computed (gas phase, 298.15 K, machine-learned potential, ±0.5 kcal/mol)

SN1CCN(S)CC1:

ion formed: atom; proton affinity (kcal/mol)
SN1CC[NH+](S)CC1: N; 212.0
SN1CCN([SH2+])CC1: S; 189.1

c1ccc(CN2CCN(C3CC3)CC2)cc1:

c1ccc(C[NH+]2CCN(C3CC3)CC2)cc1: N; 234.9
c1ccc(CN2CC[NH+](C3CC3)CC2)cc1: N; 231.5

c1ccc(N2CCN(C3CC3)CC2)cc1:

c1ccc([NH+]2CCN(C3CC3)CC2)cc1: N; 230.0
c1ccc(N2CC[NH+](C3CC3)CC2)cc1: N; 229.3

c1ccc(N2CCN(c3ccccc3)CC2)cc1:

c1ccc(N2CC[NH+](c3ccccc3)CC2)cc1: N; 232.4

BrC1CN(Br)CCO1:

BrC1C[NH+](Br)CCO1: N; 212.0
BrC1CN(Br)CC[OH+]1: O; 183.9

BrC1CN(C2CC2)CCO1:

BrC1C[NH+](C2CC2)CCO1: N; 226.4
BrC1CN(C2CC2)CC[OH+]1: O; 191.1

BrC1CN(Cc2ccccc2)CCO1:

BrC1C[NH+](Cc2ccccc2)CCO1: N; 227.8
BrC1CN(Cc2ccccc2)CC[OH+]1: O; 189.4

BrN1CCOC(C2CC2)C1:

Br[NH+]1CCOC(C2CC2)C1: N; 215.4
BrN1CC[OH+]C(C2CC2)C1: O; 198.7